Computed isomers of C6H9ClO4S (isolated molecules, 298.15 K, ±0.2 kcal/mol)

isomer	enthalpy above the lowest of these (kcal/mol)
CS(=O)(=O)CC(=O)/C=C(\O)CCl	0.0
CS(=O)(=O)CC(=O)/C=C(/O)CCl	7.0